# Computed binding of pairs of molecules (gas phase, best geometry found, against the relaxed molecules far apart, from a machine-learned potential, ±0.4 kJ/mol)

pair                                         energy gained on contact (kJ/mol)
CNC (dimethylamine) with NC=O (formamide)    32
O=C(Cl)[C@@H]1CO1 with c1cc[nH]c1 (pyrrole)  31